Computed tautomeric equilibria (isolated molecules, 298.15 K, ±0.6 kcal/mol)

tautomer A                       tautomer B                       ΔH (A to B) (kcal/mol)  ΔG (A to B) (kcal/mol)
CSc1cc(C)cc(Cc2ccccc2)n1         CSC1=CC(C)=CC(=Cc2ccccc2)N1      20.0                    20.3
CC(=O)NCC(=O)c1cccc(C)c1         C=C(O)NC=C(O)c1cccc(C)c1         34.1                    34.7
CC(=O)NCC(=O)c1cccc(C)c1         CC(=O)NC=C(O)c1cccc(C)c1         8.0                     9.1
CC(=O)NCC(=O)c1cccc(C)c1         CC(O)=NCC(=O)c1cccc(C)c1         13.8                    15.5
CC(=O)NCC(=O)c1cccc(C)c1         CC(O)=NC=C(O)c1cccc(C)c1         17.2                    17.9
CC(=O)Nc1cc(CN)nc(C(=O)O)c1      C=C(O)N=c1cc(CN)[nH]c(C(=O)O)c1  33.2                    34.1
CC(=O)Nc1cc(CN)nc(C(=O)O)c1      CC(O)=Nc1cc(CN)nc(C(=O)O)c1      10.3                    10.8
CC(=O)Nc1cc(CN)nc(C(=O)O)c1      CC(=O)N=c1cc(CN)[nH]c(C(=O)O)c1  15.4                    15.7
CC(=O)Nc1cc(CN)nc(C(=O)O)c1      C=C(O)Nc1cc(CN)nc(C(=O)O)c1      23.0                    23.7
COC(=O)c1nc([N+](=O)[O-])c[nH]1  COC(=O)c1ncc([N+](=O)[O-])[nH]1  1.1                     1.1
COC(=O)c1nc([N+](=O)[O-])c[nH]1  COC(=O)C1N=CC([N+](=O)[O-])=N1   26.3                    26.1
COC(=O)c1nc([N+](=O)[O-])c[nH]1  COC(=O)C1=NC([N+](=O)[O-])C=N1   28.5                    28.1
COC(=O)c1nc([N+](=O)[O-])c[nH]1  COC(O)=C1N=CC([N+](=O)[O-])=N1   21.6                    22.1
CC(=O)NCCC(C)C(C)(C)C            CC(O)=NCCC(C)C(C)(C)C            13.2                    13.5
CC(=O)NCCC(C)C(C)(C)C            C=C(O)NCCC(C)C(C)(C)C            25.4                    26.0
COC(=O)C1COC(Br)C1               COC(O)=C1COC(Br)C1               27.3                    26.8